Geometry (computed, isolated molecules, Å, at the energy minimum)

CC(=O)N[C@@H]1[C@@H](NO)C[C@H](O)C[C@H]1O[C@H]1CCCCN1, C13H25N3O4:

Rotational constants (GHz): 0.472, 0.226, 0.171

45
CC(=O)N[C@@H]1[C@@H](NO)C[C@H](O)C[C@H]1O[C@H]1CCCCN1
C 2.375 -2.558 1.303
C 2.150 -1.952 -0.062
O 2.551 -2.501 -1.079
N 1.495 -0.767 -0.069
C 0.949 -0.165 -1.276
C 1.937 0.809 -1.928
N 3.063 0.069 -2.492
O 4.190 0.969 -2.482
C 1.289 1.611 -3.050
C 0.023 2.329 -2.619
O 0.281 3.309 -1.612
C -0.953 1.339 -2.015
C -0.323 0.574 -0.866
O -1.277 -0.361 -0.362
C -1.738 -0.077 0.931
C -3.073 -0.765 1.134
C -3.582 -0.507 2.551
C -2.534 -0.895 3.590
C -1.199 -0.225 3.280
N -0.737 -0.497 1.914
H 3.433 -2.779 1.416
H 1.833 -3.501 1.351
H 2.050 -1.909 2.114
H 1.053 -0.480 0.796
H 0.702 -0.961 -1.985
H 2.293 1.486 -1.143
H 3.323 -0.685 -1.865
H 4.522 0.895 -3.379
H 2.021 2.323 -3.438
H 1.048 0.925 -3.866
H -0.439 2.810 -3.486
H 0.962 3.900 -1.938
H -1.272 0.628 -2.779
H -1.838 1.861 -1.652
H -0.055 1.278 -0.072
H -1.864 1.007 1.061
H -2.931 -1.836 0.964
H -3.784 -0.405 0.389
H -4.510 -1.051 2.722
H -3.815 0.556 2.658
H -2.394 -1.980 3.582
H -2.866 -0.621 4.592
H -0.426 -0.550 3.975
H -1.292 0.858 3.385
H -0.641 -1.505 1.806

CS(=O)(=O)[C@@H]1SC[C@@]2(CCO)CCN[C@]12N, C9H18N2O3S2:

Rotational constants (GHz): 0.627, 0.452, 0.377

34
CS(=O)(=O)[C@@H]1SC[C@@]2(CCO)CCN[C@]12N
C 0.758 3.638 1.268
S -0.212 2.166 1.172
O -0.625 1.791 2.491
O -1.219 2.404 0.170
C 1.035 0.955 0.677
S 1.876 1.336 -0.900
C 1.495 -0.287 -1.709
C 0.304 -0.831 -0.931
C -0.946 -0.124 -1.503
C -2.351 -0.470 -1.019
O -2.690 -0.014 0.280
C 0.046 -2.337 -0.821
C -0.505 -2.491 0.634
N -0.284 -1.209 1.363
C 0.700 -0.550 0.541
N 1.948 -1.281 0.820
H 1.556 3.498 1.992
H 1.145 3.877 0.281
H 0.070 4.410 1.605
H 1.744 1.071 1.498
H 2.369 -0.929 -1.637
H 1.279 -0.075 -2.754
H -0.943 -0.399 -2.563
H -0.820 0.957 -1.473
H -2.509 -1.548 -1.010
H -3.051 -0.053 -1.749
H -2.531 0.937 0.300
H 0.966 -2.904 -0.932
H -0.669 -2.683 -1.567
H 0.019 -3.295 1.144
H -1.570 -2.717 0.653
H -1.152 -0.683 1.347
H 2.001 -1.387 1.825
H 2.766 -0.774 0.506

CS(=O)(=O)[C@@H]1SC[C@]2(CCO)CCN[C@]12N, C9H18N2O3S2:

Rotational constants (GHz): 0.647, 0.405, 0.359

34
CS(=O)(=O)[C@@H]1SC[C@]2(CCO)CCN[C@]12N
C -3.215 1.559 -0.239
S -2.876 -0.149 0.044
O -2.884 -0.829 -1.231
O -3.749 -0.602 1.086
C -1.195 -0.290 0.669
S -0.772 0.998 1.866
C 0.827 1.369 1.082
C 1.217 0.191 0.176
C 2.083 -0.849 0.896
C 1.507 -1.617 2.077
O 0.573 -2.613 1.700
C 1.958 0.710 -1.065
C 0.861 1.276 -1.970
N -0.393 0.731 -1.431
C -0.117 -0.302 -0.435
N -0.007 -1.669 -0.945
H -2.426 1.979 -0.853
H -3.292 2.067 0.716
H -4.171 1.557 -0.758
H -1.225 -1.255 1.178
H 0.735 2.288 0.506
H 1.561 1.520 1.872
H 2.435 -1.581 0.164
H 2.974 -0.318 1.244
H 1.035 -0.935 2.789
H 2.337 -2.106 2.593
H 0.438 -2.555 0.742
H 2.718 1.447 -0.807
H 2.468 -0.123 -1.551
H 1.020 0.991 -3.011
H 0.833 2.366 -1.933
H -1.025 0.385 -2.138
H -0.905 -1.937 -1.338
H 0.671 -1.702 -1.697